Bond dissociation enthalpies (calculated, isolated molecules, 298.15 K, machine-learned potential, ±0.5 kcal/mol)

CC(=O)NC1CCCCCCC1C=NOC(C)C

bond: radicals formed | bond dissociation enthalpy (kcal/mol)
C-C: methyl radical ([CH3]) + CC(C)ON=CC1CCCCCCC1N[C]=O | 88.9
C-N: acetyl radical (C[C]=O) + CC(C)ON=CC1CCCCCCC1[NH] | 98.5
C-N: CC([NH])=O + CC(C)ON=CC1[CH]CCCCCC1 | 93.1
C-C: CC(=O)NC1[CH]CCCCCC1 + [CH]=NOC(C)C | 93.3
N-O: CC(=O)NC1CCCCCCC1C=[N] + CC(C)[O] | 55.0
C-O: CC(=O)NC1CCCCCCC1C=N[O] + isopropyl radical (C[CH]C) | 66.5
C-C: C[CH]ON=CC1CCCCCCC1NC(C)=O + methyl radical ([CH3]) | 89.4
C-H: [CH2]C(=O)NC1CCCCCCC1C=NOC(C)C + hydrogen atom ([H]) | 98.4
N-H: CC(=O)[N]C1CCCCCCC1C=NOC(C)C + hydrogen atom ([H]) | 107.7
C-H: CC(=O)N[C]1CCCCCCC1C=NOC(C)C + hydrogen atom ([H]) | 90.1
C-H: CC(=O)NC1[CH]CCCCCC1C=NOC(C)C + hydrogen atom ([H]) | 95.5
C-H: CC(=O)NC1C[CH]CCCCC1C=NOC(C)C + hydrogen atom ([H]) | 94.1
C-H: CC(=O)NC1CC[CH]CCCC1C=NOC(C)C + hydrogen atom ([H]) | 96.0
C-H: CC(=O)NC1CCC[CH]CCC1C=NOC(C)C + hydrogen atom ([H]) | 97.0
C-H: CC(=O)NC1CCCC[CH]CC1C=NOC(C)C + hydrogen atom ([H]) | 94.5
C-H: CC(=O)NC1CCCCC[CH]C1C=NOC(C)C + hydrogen atom ([H]) | 94.3
C-H: CC(=O)NC1CCCCCC[C]1C=NOC(C)C + hydrogen atom ([H]) | 81.8
C-H: CC(=O)NC1CCCCCCC1[C]=NOC(C)C + hydrogen atom ([H]) | 105.2
C-H: C[C](C)ON=CC1CCCCCCC1NC(C)=O + hydrogen atom ([H]) | 96.3
C-H: [CH2]C(C)ON=CC1CCCCCCC1NC(C)=O + hydrogen atom ([H]) | 103.5

COc1cn[nH]c1Br

C-O: methyl radical ([CH3]) + [O]c1cn[nH]c1Br | 59.4
C-O: methoxy radical (C[O]) + Brc1[c]cn[nH]1 | 104.4
C-Br: COc1[c][nH]nc1 + bromine atom ([Br]) | 85.8
C-H: [CH2]Oc1cn[nH]c1Br + hydrogen atom ([H]) | 97.9
C-H: COc1[c]n[nH]c1Br + hydrogen atom ([H]) | 117.2
N-H: COC1=C(Br)[N]N=C1 + hydrogen atom ([H]) | 95.2

CC(=O)c1cc(C(=O)O)nc(C(F)(F)F)n1

C-C: methyl radical ([CH3]) + O=[C]c1cc(C(=O)O)nc(C(F)(F)F)n1 | 90.1
C-C: acetyl radical (C[C]=O) + O=C(O)c1c[c]nc(C(F)(F)F)n1 | 93.2
C-C: CC(=O)c1c[c]nc(C(F)(F)F)n1 + O=[C]O | 99.4
C-O: CC(=O)c1cc([C]=O)nc(C(F)(F)F)n1 + hydroxyl radical ([OH]) | 112.1
C-C: CC(=O)c1cc(C(=O)O)n[c]n1 + F[C](F)F | 103.3
C-F: CC(=O)c1cc(C(=O)O)nc([C](F)F)n1 + fluorine atom ([F]) | 116.6
C-H: [CH2]C(=O)c1cc(C(=O)O)nc(C(F)(F)F)n1 + hydrogen atom ([H]) | 95.3
C-H: CC(=O)c1[c]c(C(=O)O)nc(C(F)(F)F)n1 + hydrogen atom ([H]) | 119.6
O-H: CC(=O)c1cc(C([O])=O)nc(C(F)(F)F)n1 + hydrogen atom ([H]) | 113.1

NC(=O)c1cc2ccc(-c3ccccc3)cc2o1

C-N: amino radical ([NH2]) + O=[C]c1cc2ccc(-c3ccccc3)cc2o1 | 101.2
C-C: N[C]=O + [c]1cc2ccc(-c3ccccc3)cc2o1 | 109.6
C-C: NC(=O)c1cc2cc[c]cc2o1 + phenyl radical ([c]1ccccc1) | 118.4
N-H: [NH]C(=O)c1cc2ccc(-c3ccccc3)cc2o1 + hydrogen atom ([H]) | 113.5
C-H: NC(=O)c1[c]c2ccc(-c3ccccc3)cc2o1 + hydrogen atom ([H]) | 121.5
C-H: NC(=O)c1cc2[c]cc(-c3ccccc3)cc2o1 + hydrogen atom ([H]) | 113.7
C-H: NC(=O)c1cc2c[c]c(-c3ccccc3)cc2o1 + hydrogen atom ([H]) | 113.1
C-H: NC(=O)c1cc2ccc(-c3[c]cccc3)cc2o1 + hydrogen atom ([H]) | 112.5
C-H: NC(=O)c1cc2ccc(-c3c[c]ccc3)cc2o1 + hydrogen atom ([H]) | 112.6
C-H: NC(=O)c1cc2ccc(-c3cc[c]cc3)cc2o1 + hydrogen atom ([H]) | 113.0
C-H: NC(=O)c1cc2ccc(-c3ccccc3)[c]c2o1 + hydrogen atom ([H]) | 115.1

CC(O)C(=O)OCN(C)C

C-C: methyl radical ([CH3]) + CN(C)COC(=O)[CH]O | 77.0
C-O: C[CH]C(=O)OCN(C)C + hydroxyl radical ([OH]) | 90.5
C-C: C[CH]O + CN(C)CO[C]=O | 88.8
C-O: CC(O)[C]=O + CN(C)C[O] | 101.7
C-O: CC(O)C([O])=O + [CH2]N(C)C | 88.5
C-N: [CH2]OC(=O)C(C)O + C[N]C | 84.8
C-N: C[N]COC(=O)C(C)O + methyl radical ([CH3]) | 82.2
C-H: [CH2]C(O)C(=O)OCN(C)C + hydrogen atom ([H]) | 103.2
C-H: C[C](O)C(=O)OCN(C)C + hydrogen atom ([H]) | 82.4
O-H: CC([O])C(=O)OCN(C)C + hydrogen atom ([H]) | 110.8
C-H: CC(O)C(=O)O[CH]N(C)C + hydrogen atom ([H]) | 96.7
C-H: [CH2]N(C)COC(=O)C(C)O + hydrogen atom ([H]) | 94.1

Cc1cncc(C2CC2)c1

C-C: methyl radical ([CH3]) + [c]1cncc(C2CC2)c1 | 103.6
C-C: Cc1c[c]cnc1 + [CH]1CC1 | 112.9
C-H: [CH2]c1cncc(C2CC2)c1 + hydrogen atom ([H]) | 89.9
C-H: Cc1[c]ncc(C2CC2)c1 + hydrogen atom ([H]) | 107.1
C-H: Cc1cn[c]c(C2CC2)c1 + hydrogen atom ([H]) | 106.1
C-H: Cc1cncc([C]2CC2)c1 + hydrogen atom ([H]) | 97.9
C-H: Cc1cncc(C2[CH]C2)c1 + hydrogen atom ([H]) | 108.3
C-H: Cc1[c]c(C2CC2)cnc1 + hydrogen atom ([H]) | 111.2

NC1CCCCC1Cl

C-N: amino radical ([NH2]) + ClC1[CH]CCCC1 | 86.7
C-Cl: NC1[CH]CCCC1 + chlorine atom ([Cl]) | 87.7
N-H: [NH]C1CCCCC1Cl + hydrogen atom ([H]) | 101.4
C-H: N[C]1CCCCC1Cl + hydrogen atom ([H]) | 89.6
C-H: NC1[CH]CCCC1Cl + hydrogen atom ([H]) | 99.6
C-H: NC1C[CH]CCC1Cl + hydrogen atom ([H]) | 99.3
C-H: NC1CC[CH]CC1Cl + hydrogen atom ([H]) | 99.3
C-H: NC1CCC[CH]C1Cl + hydrogen atom ([H]) | 98.9
C-H: NC1CCCC[C]1Cl + hydrogen atom ([H]) | 97.7

[N-]=[N+]=NC(=O)c1ccc(Br)o1

C-N: [N]=[N+]=[N-] + O=[C]c1ccc(Br)o1 | 78.0
C-C: [N-]=[N+]=N[C]=O + Brc1cc[c]o1 | 110.9
C-Br: [N-]=[N+]=NC(=O)c1cc[c]o1 + bromine atom ([Br]) | 85.8
C-H: [N-]=[N+]=NC(=O)c1[c]cc(Br)o1 + hydrogen atom ([H]) | 120.7
C-H: [N-]=[N+]=NC(=O)c1c[c]c(Br)o1 + hydrogen atom ([H]) | 121.5